Binding of pairs of molecules (calculated, gas phase, best geometry found, against the relaxed molecules far apart, ±0.4 kJ/mol)

pair	binding energy (kJ/mol)	closest contact
c1cc[nH]c1 with Oc1ccccn1	19	H···N 2.74 Å
[SiH3]N1C=CCC1 with CNC	20	N···H 2.38 Å
N=C(O)CN with O=c1cc[nH]c(=O)[nH]1	47	N···H 1.98 Å